**Heats of reaction, computed (isolated molecules, 298.15 K, ±0.02 eV)**

| reaction | type | ΔH (eV) |
| --- | --- | --- |
| CCC(N)C(=O)NCO + ClCl (chlorine) -> CCC(N)(Cl)C(=O)NCO + Cl (hydrogen chloride) | chlorination of a saturated carbon | -1.398 |
| CC(CN)[N+](=O)[O-] + 3 [H][H] (hydrogen) -> CC(N)CN + 2 O (water) | reduction of the nitro group with hydrogen | -4.453 |
| C=CC1CNC(CC)C1 + Cl (hydrogen chloride) -> CCC1CC(CCCl)CN1 | addition of hydrogen chloride to the C=C bond | -0.650 |
| OC(O)CF + C (methane) -> CC(O)O + CF (fluoromethane) | exchange of groups with methane | 0.158 |
| CSc1nccs1 + OO (hydrogen peroxide) -> CS(=O)c1nccs1 + O (water) | oxidation of the sulfur atom with hydrogen peroxide | -2.070 |
| COC(O)CNC(C)=O -> COC(=O)CNC(C)=O + [H][H] (hydrogen) | loss of hydrogen from the alcohol | 0.179 |
| BrC1CCC1 (bromocyclobutane) + [H][H] (hydrogen) -> CCC(C)Br | opening of the four-membered ring with hydrogen | -1.578 |
| Cc1nc(Br)cs1 + Cl (hydrogen chloride) -> Cc1nc(Cl)cs1 + Br (hydrogen bromide) | exchange of bromine for chlorine | 0.042 |